**Reaction thermochemistry, calculated (gas phase, 298.15 K, from a machine-learned potential, ±0.02 eV)**

reaction	type	reaction enthalpy (eV)	Gibbs energy of reaction (eV)
N#Cc1ccncc1 + O[N+](=O)[O-] → N#Cc1ccnc([N+](=O)[O-])c1 + O	nitration of the aromatic ring with nitric acid	-1.127	-1.090
N#Cc1ccncc1 + O[N+](=O)[O-] → N#Cc1ccncc1[N+](=O)[O-] + O	nitration of the aromatic ring with nitric acid	-0.936	-0.893
N#Cc1ccncc1 + ClCl → N#Cc1ccnc(Cl)c1 + Cl	chlorination of the aromatic ring	-1.279	-1.277
N#Cc1ccncc1 + O → NC(=O)c1ccncc1	addition of water to the C≡N bond	-0.805	-0.335
N#Cc1ccncc1 + ClCl → N#Cc1ccncc1Cl + Cl	chlorination of the aromatic ring	-1.151	-1.147
N#Cc1ccncc1 + C → C#N + Cc1ccncc1	exchange of groups with methane	0.258	0.195
OCCCOC(F)(F)F + ClCl → OCC(Cl)COC(F)(F)F + Cl	chlorination of a saturated carbon	-1.277	-1.236
OCCCOC(F)(F)F → C=CCOC(F)(F)F + O	loss of water	0.466	-0.011
OCCCOC(F)(F)F → O=CCCOC(F)(F)F + [H][H]	loss of hydrogen from the alcohol	0.796	0.407
OCCCOC(F)(F)F + C → CCCO + COC(F)(F)F	exchange of groups with methane	0.275	0.166
OCCCOC(F)(F)F + C → CCO + CCOC(F)(F)F	exchange of groups with methane	0.127	0.023
OCCCOC(F)(F)F + ClCl → OC(Cl)CCOC(F)(F)F + Cl	chlorination of a saturated carbon	-1.463	-1.399
N#CC=CC(=O)O + CO → COC(=O)C=CC#N + O	esterification with methanol	-0.245	-0.195
N#CC=CC(=O)O + C → C=CC#N + CC(=O)O	exchange of groups with methane	0.102	0.000
N#CC=CC(=O)O + BrBr → N#CC(Br)C(Br)C(=O)O	addition of bromine to the C=C bond	-0.755	-0.264
N#CC=CC(=O)O + Br → N#CCC(Br)C(=O)O	addition of hydrogen bromide to the C=C bond	-0.531	-0.072
N#CC=CC(=O)O + Cl → N#CC(Cl)CC(=O)O	addition of hydrogen chloride to the C=C bond	-0.385	0.073
N#CC=CC(=O)O + Br → N#CC(Br)CC(=O)O	addition of hydrogen bromide to the C=C bond	-0.493	-0.032
N#CC=CC(=O)O + C=CC=C → N#CC1CC=CCC1C(=O)O	Diels-Alder reaction with 1,3-butadiene	-1.733	-1.083
N#CC=CC(=O)O + Cl → N#CCC(Cl)C(=O)O	addition of hydrogen chloride to the C=C bond	-0.423	0.035
CC(O)O[N+](=O)[O-] + ClCl → O=[N+]([O-])OC(O)CCl + Cl	chlorination of a saturated carbon	-1.055	-1.041
CC(O)O[N+](=O)[O-] + O → CC(O)O + O[N+](=O)[O-]	hydrolysis of the nitrate	0.205	0.135
CC(O)O[N+](=O)[O-] → C=CO[N+](=O)[O-] + O	loss of water	0.940	0.416
CC(O)O[N+](=O)[O-] + ClCl → CC(O)(Cl)O[N+](=O)[O-] + Cl	chlorination of a saturated carbon	-1.222	-1.187
CC(O)O[N+](=O)[O-] → CC(=O)O[N+](=O)[O-] + [H][H]	loss of hydrogen from the alcohol	0.584	0.143
CC(O)O[N+](=O)[O-] + C → CC + O=[N+]([O-])OCO	exchange of groups with methane	0.387	0.346
CC(C)C(F)Cl + O → CC(C)C(O)F + Cl	exchange of chlorine for hydroxyl	-0.104	-0.082
CC(C)C(F)Cl + C → CC(F)Cl + CCC	exchange of groups with methane	0.190	0.109
CC(C)C(F)Cl + ClCl → CC(C)C(F)(Cl)Cl + Cl	chlorination of a saturated carbon	-1.197	-1.159
CC(C)C(F)Cl + C → CC + CCC(F)Cl	exchange of groups with methane	0.188	0.137
CC(C)C(F)Cl → CC(C)=CF + Cl	loss of hydrogen chloride	0.639	0.157
CC(C)C(F)Cl + ClCl → CC(CCl)C(F)Cl + Cl	chlorination of a saturated carbon	-1.198	-1.182
O=CC=CS + C → C=O + CC=CS	exchange of groups with methane	0.628	0.535
O=CC=CS + CO → COC(O)C=CS	addition of methanol to the carbonyl group	-0.293	0.231
O=CC=CS + O → O=CCC(O)S	addition of water to the C=C bond	-0.273	0.203
O=CC=CS + CN → CN=CC=CS + O	imine formation with methylamine	-0.194	-0.168
O=CC=CS + [H][H] → O=CCCS	hydrogenation of the C=C bond	-1.070	-0.719
O=CC=CS + C#N → N#CC(O)C=CS	addition of hydrogen cyanide to the carbonyl group	-0.329	0.107
O=CC=CS + Cl → O=CCC(S)Cl	addition of hydrogen chloride to the C=C bond	-0.307	0.129
O=CC=CS + BrBr → O=CC(Br)C(S)Br	addition of bromine to the C=C bond	-0.741	-0.294
COCC(F)Br + Cl → COCC(F)Cl + Br	exchange of bromine for chlorine	0.036	0.036
COCC(F)Br + C → CC(F)Br + COC	exchange of groups with methane	0.130	0.073
COCC(F)Br → COC=CF + Br	loss of hydrogen bromide	0.738	0.302
COCC(F)Br + C → CCOC + FCBr	exchange of groups with methane	0.256	0.170
COCC(F)Br + ClCl → FC(Br)COCCl + Cl	chlorination of a saturated carbon	-1.376	-1.341
COCC(F)Br + N → COCC(N)F + Br	exchange of bromine for amino	-0.255	-0.217
COCC(F)Br + ClCl → COC(Cl)C(F)Br + Cl	chlorination of a saturated carbon	-1.353	-1.321
NCCO[SiH2]O + C → CCO[SiH2]O + CN	exchange of groups with methane	0.366	0.221
NCCO[SiH2]O + C → CCN + CO[SiH2]O	exchange of groups with methane	0.426	0.267
NCCO[SiH2]O + ClCl → NCC(Cl)O[SiH2]O + Cl	chlorination of a saturated carbon	-1.423	-1.379
NCCO[SiH2]O + ClCl → NC(Cl)CO[SiH2]O + Cl	chlorination of a saturated carbon	-1.471	-1.452